## Calculated bond lengths and angles of CC(=O)NC[C@H]1O[C@H](N[C@@H](C)n2ncnn2)C[C@H](C)[C@H]1NO (isolated molecules, atoms numbered as in the SMILES, hydrogens last)

| bond | length (Å) |
| --- | --- |
| C1-C2 | 1.504 |
| C2=O3 | 1.227 |
| C2-N4 | 1.359 |
| N4-C5 | 1.449 |
| C5-C6 | 1.535 |
| C6-O7 | 1.427 |
| O7-C8 | 1.432 |
| C8-N9 | 1.434 |
| N9-C10 | 1.436 |
| C10-C11 | 1.512 |
| C10-N12 | 1.476 |
| N12:N13 | 1.321 |
| N13:C14 | 1.325 |
| C14:N15 | 1.348 |
| N15:N16 | 1.313 |
| C8-C17 | 1.517 |
| C17-C18 | 1.530 |
| C18-C19 | 1.521 |
| C18-C20 | 1.528 |
| C20-N21 | 1.465 |
| N21-O22 | 1.436 |
| C20-C6 | 1.535 |
| N16:N12 | 1.318 |

| angle | value (degrees) |
| --- | --- |
| C1-C2-O3 | 121.4 |
| C1-C2-N4 | 118.5 |
| O3-C2-N4 | 120.1 |
| C2-N4-C5 | 125.5 |
| N4-C5-C6 | 114.5 |
| C5-C6-O7 | 108.9 |
| C5-C6-C20 | 119.2 |
| O7-C6-C20 | 108.2 |
| C6-O7-C8 | 115.0 |
| O7-C8-N9 | 108.3 |
| O7-C8-C17 | 110.7 |
| N9-C8-C17 | 111.0 |
| C8-N9-C10 | 116.6 |
| N9-C10-C11 | 110.9 |